**Isomers of C8H12FNO, computed (gas phase, 298.15 K, machine-learned potential, ±0.9 kJ/mol)**

isomer: ΔH relative to the lowest isomer listed (kJ/mol)
N#C[C@H]1C[C@@H](CO)CC[C@H]1F: 3
N#C[C@H]1C[C@@H](CO)CC[C@@H]1F: 2
N#C[C@H]1C[C@H](CO)CC[C@H]1F: 1
N#C[C@H]1C[C@H](CO)CC[C@@H]1F: 0